Computed geometry (gas phase, Å, at the energy minimum)

**FC(F)(F)[C@H]1C=C1S, C4H3F3S**

Rotational constants (GHz): 3.437, 1.042, 0.941

11
FC(F)(F)[C@H]1C=C1S C4H3F3S
F 1.51 0.86 1.81
C 1.03 0.72 0.56
F 0.46 1.87 0.22
F 2.10 0.55 -0.24
C 0.10 -0.45 0.46
C -1.38 -0.27 0.62
C -0.96 -0.45 -0.59
S -1.28 -0.64 -2.27
H 0.59 -1.38 0.74
H -2.17 -0.13 1.34
H 0.01 -0.69 -2.63

**FC(F)(F)[C@H]1C=C1c1ccc(Cl)cc1, C10H6ClF3**

Rotational constants (GHz): 1.756, 0.247, 0.228

20
FC(F)(F)[C@H]1C=C1c1ccc(Cl)cc1 C10H6ClF3
F 0.07 -2.80 -1.60
C 0.60 -3.03 -0.40
F 1.33 -4.15 -0.49
F -0.41 -3.30 0.45
C 1.43 -1.88 0.10
C 2.11 -0.97 -0.87
C 1.06 -0.48 -0.28
C 0.11 0.57 -0.01
C 0.24 1.83 -0.60
C -0.67 2.83 -0.33
C -1.72 2.57 0.54
Cl -2.87 3.82 0.88
C -1.87 1.33 1.14
C -0.95 0.33 0.87
H 1.87 -2.10 1.07
H 2.94 -0.88 -1.54
H 1.06 2.01 -1.28
H -0.58 3.80 -0.79
H -2.70 1.15 1.82
H -1.05 -0.65 1.32

**FC(F)(F)OC1=C[C@H]1C1CCC1, C8H9F3O**

Rotational constants (GHz): 2.476, 0.427, 0.409

21
FC(F)(F)OC1=C[C@H]1C1CCC1 C8H9F3O
F -4.14 -0.37 0.77
C -3.42 0.74 0.90
F -4.04 1.56 1.72
F -3.32 1.31 -0.29
O -2.19 0.48 1.44
C -1.41 -0.34 0.71
C -1.21 -1.07 -0.34
C -0.08 -0.96 0.71
C 1.17 -0.18 0.42
C 2.29 -0.86 -0.41
C 2.56 0.51 -1.07
C 1.15 0.95 -0.64
H -1.53 -1.50 -1.27
H 0.08 -1.82 1.36
H 1.59 0.20 1.35
H 3.10 -1.35 0.12
H 1.86 -1.56 -1.12
H 3.33 1.06 -0.53
H 2.80 0.53 -2.13
H 0.41 0.72 -1.41
H 1.00 1.97 -0.29

**FC(F)(F)OC1=C[C@H]1OC(F)(F)F, C5H2F6O2**

Rotational constants (GHz): 2.292, 0.306, 0.302

15
FC(F)(F)OC1=C[C@H]1OC(F)(F)F C5H2F6O2
F 1.23 -0.27 -3.87
C 0.80 0.40 -2.83
F 1.51 1.51 -2.71
F -0.46 0.74 -3.02
O 0.95 -0.42 -1.74
C 0.55 0.12 -0.58
C 0.07 1.10 0.13
C 0.38 -0.20 0.82
O -0.70 -1.08 1.14
C -1.17 -0.95 2.39
F -1.61 0.29 2.64
F -2.18 -1.79 2.55
F -0.25 -1.22 3.32
H -0.31 2.10 0.25
H 1.20 -0.32 1.52

**FC(F)(F)OC1=C[C@H]1S, C4H3F3OS**

Rotational constants (GHz): 3.421, 0.676, 0.646

12
FC(F)(F)OC1=C[C@H]1S C4H3F3OS
F -0.48 1.08 -3.01
C -0.36 0.16 -2.08
F 0.73 -0.55 -2.31
F -1.40 -0.66 -2.14
O -0.31 0.81 -0.88
C -0.20 0.00 0.20
C -0.13 -1.16 0.74
C 0.01 0.06 1.64
S 1.63 0.43 2.34
H -0.11 -2.24 0.71
H -0.81 0.33 2.30
H 1.45 1.75 2.47

**FC(F)(F)OC1=C[C@H]1c1cccs1, C8H5F3OS**

Rotational constants (GHz): 1.847, 0.324, 0.307

18
FC(F)(F)OC1=C[C@H]1c1cccs1 C8H5F3OS
F 1.22 1.24 3.89
C 1.56 0.58 2.81
F 1.11 -0.67 2.91
F 2.89 0.52 2.74
O 1.02 1.23 1.75
C 1.29 0.68 0.54
C 1.89 -0.20 -0.19
C 0.85 0.73 -0.86
C -0.48 0.18 -1.23
C -1.18 -0.85 -0.65
C -2.43 -1.09 -1.28
C -2.66 -0.24 -2.32
S -1.36 0.85 -2.55
H 2.52 -1.05 -0.33
H 1.21 1.53 -1.50
H -0.80 -1.40 0.20
H -3.12 -1.85 -0.96
H -3.52 -0.20 -2.97